Calculated positions (Å), relaxed molecules. Atoms in the order of the SMILES, hydrogens last

O=C(O)CC(=O)CCC(=O)[SiH3]:

atom x y z
O1 -3.122 2.720 -2.025
C2 -2.664 2.016 -1.169
O3 -3.391 1.578 -0.142
C4 -1.216 1.550 -1.240
C5 -0.557 1.028 0.009
O6 -1.192 0.657 0.981
C7 0.951 0.982 0.011
C8 1.467 -0.194 0.819
C9 1.033 -1.509 0.207
O10 0.330 -1.524 -0.789
Si11 1.575 -3.191 0.960
H12 -2.803 1.094 0.469
H13 -0.625 2.355 -1.675
H14 -1.173 0.726 -1.959
H15 1.311 0.940 -1.016
H16 1.296 1.925 0.442
H17 2.557 -0.186 0.890
H18 1.091 -0.164 1.844
H19 0.378 -4.038 1.063
H20 2.191 -2.984 2.284
H21 2.558 -3.783 0.037

Bonds of each atom but hydrogen, with their lengths:
O1: C2 1.199
C2: O1 1.199, O3 1.332, C4 1.523
O3: C2 1.332, H12 0.976
C4: C2 1.523, C5 1.506, H13 1.089, H14 1.094
C5: C4 1.506, O6 1.219, C7 1.509
O6: C5 1.219
C7: C5 1.509, C8 1.517, H15 1.089, H16 1.093
C8: C7 1.517, C9 1.514, H17 1.092, H18 1.092
C9: C8 1.514, O10 1.219, Si11 1.921
O10: C9 1.219
Si11: C9 1.921, H19 1.470, H20 1.475, H21 1.473

Double bonds: O1=C2, C5=O6, C9=O10

C=CO[C@@H](/C=C\[Si](C)(C)C)c1cccs1:

atom x y z
C1 -2.222 0.597 -2.249
C2 -2.666 -0.351 -1.423
O3 -1.949 -1.108 -0.552
C4 -0.562 -0.803 -0.433
C5 -0.095 -1.420 0.853
C6 0.390 -0.728 1.892
Si7 0.536 1.133 2.077
C8 1.711 1.856 0.813
C9 -1.147 1.929 1.915
C10 1.211 1.449 3.787
C11 0.205 -1.355 -1.604
C12 -0.116 -2.433 -2.378
C13 0.859 -2.700 -3.379
C14 1.902 -1.820 -3.339
S15 1.702 -0.665 -2.090
H16 -1.181 0.858 -2.358
H17 -2.942 1.115 -2.860
H18 -3.712 -0.614 -1.364
H19 -0.441 0.283 -0.390
H20 -0.162 -2.504 0.876
H21 0.708 -1.326 2.744
H22 1.327 1.785 -0.205
H23 1.883 2.914 1.025
H24 2.675 1.348 0.838
H25 -1.826 1.547 2.679
H26 -1.605 1.742 0.943
H27 -1.070 3.011 2.045
H28 2.201 1.006 3.911
H29 0.558 1.025 4.552
H30 1.299 2.519 3.979
H31 -1.026 -2.997 -2.241
H32 0.788 -3.504 -4.094
H33 2.772 -1.787 -3.971

Bonds of each atom but hydrogen, with their lengths:
C1: C2 1.333, H16 1.079, H17 1.077
C2: C1 1.333, O3 1.359, H18 1.080
O3: C2 1.359, C4 1.425
C4: O3 1.425, C5 1.501, C11 1.505, H19 1.094
C5: C4 1.501, C6 1.339, H20 1.086
C6: C5 1.339, Si7 1.876, H21 1.088
Si7: C6 1.876, C8 1.871, C9 1.869, C10 1.865
C8: Si7 1.871, H22 1.090, H23 1.093, H24 1.090
C9: Si7 1.869, H25 1.091, H26 1.091, H27 1.092
C10: Si7 1.865, H28 1.092, H29 1.092, H30 1.091
C11: C4 1.505, C12 1.365, S15 1.719
C12: C11 1.365, C13 1.423, H31 1.079
C13: C12 1.423, C14 1.365, H32 1.078
C14: C13 1.365, S15 1.713, H33 1.076
S15: C11 1.719, C14 1.713

Double bonds: C1=C2, C5=C6
Aromatic bonds: C11:C12, C11:S15, C12:C13, C13:C14, C14:S15

C4 [C@@H]: H19, C5, C11 clockwise seen from O3
C5=C6 Z: C4 and Si7 on the same side

C#C/C=C\[C@@H]1C[C@H]1C:

atom x y z
C1 1.476 1.499 2.960
C2 1.048 1.847 1.885
C3 0.546 2.281 0.624
C4 0.166 1.443 -0.354
C5 0.207 -0.020 -0.282
C6 0.499 -0.802 -1.548
C7 -0.877 -0.823 -0.965
C8 -1.388 -2.070 -0.297
H9 1.852 1.193 3.903
H10 0.475 3.349 0.469
H11 -0.203 1.874 -1.279
H12 0.593 -0.431 0.640
H13 1.102 -1.692 -1.445
H14 0.671 -0.232 -2.448
H15 -1.620 -0.235 -1.488
H16 -0.576 -2.587 0.213
H17 -1.814 -2.758 -1.028
H18 -2.156 -1.837 0.440

Bonds of each atom but hydrogen, with their lengths:
C1: C2 1.208, H9 1.060
C2: C1 1.208, C3 1.425
C3: C2 1.425, C4 1.343, H10 1.082
C4: C3 1.343, C5 1.465, H11 1.085
C5: C4 1.465, C6 1.516, C7 1.512, H12 1.081
C6: C5 1.516, C7 1.495, H13 1.080, H14 1.079
C7: C5 1.512, C6 1.495, C8 1.504, H15 1.082
C8: C7 1.504, H16 1.089, H17 1.090, H18 1.090

Double bond: C3=C4
Triple bond: C1#C2

C3=C4 Z: C2 and C5 on the same side